Molecules relaxed and distorted: calculated positions (Å); atoms in the order of the SMILES, hydrogens last

**C=C[C@H](CC)O/C=C/CC#N**

Relaxed:
Positions:
C1 2.599 -0.508 0.805
C2 1.490 0.124 1.180
C3 0.572 0.836 0.232
C4 0.710 2.346 0.354
C5 -0.158 3.098 -0.643
O6 -0.793 0.540 0.532
C7 -1.279 -0.669 0.171
C8 -0.630 -1.668 -0.431
C9 -1.293 -2.967 -0.806
C10 -2.705 -3.034 -0.431
N11 -3.821 -3.073 -0.129
H12 2.876 -0.586 -0.239
H13 3.264 -0.961 1.528
H14 1.221 0.194 2.227
H15 0.785 0.533 -0.799
H16 1.761 2.592 0.208
H17 0.451 2.629 1.376
H18 -0.034 4.173 -0.528
H19 -1.209 2.858 -0.501
H20 0.112 2.837 -1.667
H21 -2.325 -0.749 0.432
H22 0.421 -1.603 -0.665
H23 -1.228 -3.134 -1.882
H24 -0.784 -3.806 -0.329

5.151 eV higher:
Positions:
C1 2.630 -0.478 0.739
C2 1.413 0.079 1.233
C3 0.559 0.828 0.248
C4 0.656 2.368 0.484
C5 -0.103 2.976 -0.557
O6 -0.697 0.584 0.538
C7 -1.361 -0.660 0.086
C8 -0.575 -1.657 -0.553
C9 -1.259 -2.822 -0.818
C10 -2.808 -3.004 -0.437
N11 -3.868 -2.958 -0.245
H12 2.744 -0.660 -0.327
H13 3.176 -0.940 1.626
H14 1.271 0.034 2.256
H15 0.800 0.550 -0.750
H16 1.764 2.575 0.111
H17 0.480 2.711 1.325
H18 0.023 4.220 -0.594
H19 -1.104 2.900 -0.476
H20 0.039 2.922 -1.647
H21 -2.368 -0.729 0.486
H22 0.398 -1.735 -0.726
H23 -1.275 -3.149 -2.001
H24 -0.814 -3.825 -0.361

**CC(=O)NC[SiH2]CO**

1.225 eV higher:
Positions:
C1 0.930 -0.009 -2.730
C2 0.295 0.408 -1.320
O3 -0.773 0.869 -1.273
N4 1.148 0.483 -0.348
C5 0.785 0.875 1.014
Si6 -0.061 -0.477 2.069
C7 -1.579 -1.096 1.197
O8 -2.467 0.130 0.778
H9 1.947 -0.189 -2.610
H10 0.746 0.781 -3.396
H11 0.313 -0.919 -2.979
H12 2.056 0.182 -0.450
H13 1.631 1.367 1.468
H14 -0.003 1.730 0.831
H15 0.875 -1.547 2.220
H16 -0.349 0.202 3.367
H17 -1.388 -1.601 0.236
H18 -2.112 -1.790 1.816
H19 -2.014 0.530 0.086

Relaxed:
Positions:
C1 0.898 0.007 -2.684
C2 0.326 0.490 -1.377
O3 -0.838 0.867 -1.289
N4 1.164 0.489 -0.320
C5 0.745 0.932 1.005
Si6 -0.043 -0.445 2.031
C7 -1.597 -1.045 1.161
O8 -2.448 0.062 0.871
H9 1.959 -0.231 -2.626
H10 0.738 0.777 -3.434
H11 0.348 -0.879 -2.995
H12 2.092 0.128 -0.445
H13 1.611 1.352 1.516
H14 0.025 1.740 0.871
H15 0.954 -1.533 2.183
H16 -0.366 0.108 3.362
H17 -1.358 -1.612 0.254
H18 -2.155 -1.721 1.811
H19 -2.054 0.511 0.108

**CC(=O)NC[C@H](N=O)c1ccccc1**

0.311 eV higher:
Positions:
C1 0.095 2.926 -3.370
C2 -0.256 2.188 -2.103
O3 -0.448 2.766 -1.046
N4 -0.340 0.836 -2.205
C5 -0.567 0.128 -1.002
C6 0.612 -0.107 -0.128
N7 1.751 -0.867 -0.744
O8 1.485 -1.382 -1.804
C9 0.280 -0.786 1.174
C10 0.006 -2.153 1.204
C11 -0.348 -2.772 2.398
C12 -0.435 -2.027 3.569
C13 -0.165 -0.664 3.544
C14 0.193 -0.046 2.351
H15 1.087 3.358 -3.256
H16 0.083 2.288 -4.252
H17 -0.611 3.741 -3.502
H18 -0.060 0.384 -3.055
H19 -1.392 0.507 -0.458
H20 -0.946 -0.951 -1.354
H21 1.030 0.880 0.079
H22 0.076 -2.740 0.298
H23 -0.553 -3.833 2.414
H24 -0.707 -2.510 4.498
H25 -0.232 -0.081 4.451
H26 0.398 1.016 2.328

Relaxed:
Positions:
C1 0.095 2.926 -3.370
C2 -0.256 2.188 -2.103
O3 -0.448 2.766 -1.046
N4 -0.340 0.836 -2.205
C5 -0.602 0.030 -1.034
C6 0.612 -0.107 -0.128
N7 1.751 -0.867 -0.744
O8 1.485 -1.382 -1.804
C9 0.280 -0.786 1.174
C10 0.006 -2.153 1.204
C11 -0.348 -2.772 2.398
C12 -0.435 -2.027 3.569
C13 -0.165 -0.664 3.544
C14 0.193 -0.046 2.351
H15 1.087 3.358 -3.256
H16 0.083 2.288 -4.252
H17 -0.611 3.741 -3.502
H18 -0.060 0.384 -3.055
H19 -1.392 0.507 -0.458
H20 -0.946 -0.951 -1.354
H21 1.030 0.880 0.079
H22 0.076 -2.740 0.298
H23 -0.553 -3.833 2.414
H24 -0.707 -2.510 4.498
H25 -0.232 -0.081 4.451
H26 0.398 1.016 2.328

**O=C(O)[C@H](NF)B(O)O**

7.938 eV higher:
Positions:
O1 2.316 0.204 -0.014
C2 1.316 0.372 -0.476
O3 1.333 1.509 -1.087
C4 -0.075 -0.329 -0.410
N5 -0.891 0.149 -1.415
F6 -2.005 -0.999 -1.510
B7 -0.555 -0.468 0.942
O8 0.450 -1.028 2.052
O9 -1.669 -0.153 1.255
H10 1.882 1.951 -1.181
H11 0.116 -1.250 -0.871
H12 -1.690 0.723 -0.934
H13 1.400 -0.908 1.507
H14 -2.123 -0.537 2.222

Relaxed:
Positions:
O1 2.267 0.044 0.071
C2 1.288 0.444 -0.517
O3 1.254 1.607 -1.169
C4 -0.013 -0.308 -0.509
N5 -0.989 0.248 -1.454
F6 -1.912 -0.825 -1.654
B7 -0.497 -0.487 1.009
O8 0.356 -0.868 1.985
O9 -1.796 -0.211 1.275
H10 2.131 2.001 -1.073
H11 0.241 -1.300 -0.888
H12 -1.585 0.900 -0.948
H13 1.266 -0.910 1.667
H14 -2.013 -0.333 2.203

**O=C(O)c1ccc(C(F)(F)F)s1**

Relaxed:
Positions:
O1 1.239 -0.616 3.229
C2 0.285 -0.725 2.506
O3 -0.882 -1.279 2.891
C4 0.246 -0.275 1.108
C5 1.288 0.316 0.442
C6 0.953 0.639 -0.893
C7 -0.334 0.280 -1.195
C8 -1.015 0.464 -2.509
F9 -0.203 1.054 -3.385
F10 -1.404 -0.701 -3.037
F11 -2.112 1.222 -2.400
S12 -1.148 -0.445 0.123
H13 -0.771 -1.543 3.813
H14 2.242 0.502 0.909
H15 1.616 1.108 -1.602

1.608 eV higher:
Positions:
O1 1.233 -0.659 3.248
C2 0.334 -0.712 2.511
O3 -0.821 -1.364 2.969
C4 0.240 -0.306 1.088
C5 1.327 0.245 0.430
C6 0.974 0.677 -0.912
C7 -0.404 0.261 -1.226
C8 -0.984 0.484 -2.490
F9 -0.194 1.102 -3.441
F10 -1.409 -0.709 -3.084
F11 -2.018 1.236 -2.392
S12 -1.069 -0.491 0.096
H13 -0.751 -1.545 3.780
H14 2.265 0.462 0.966
H15 1.568 1.150 -1.621

**COC(=O)[C@H]1N[C@@H]1CC(C)=O**

0.360 eV higher:
Positions:
C1 -3.215 1.968 -1.255
O2 -2.436 1.254 -0.287
C3 -1.933 0.111 -0.736
O4 -2.199 -0.357 -1.829
C5 -1.097 -0.543 0.256
N6 -0.868 -1.951 0.135
C7 0.244 -1.127 -0.239
C8 1.446 -1.112 0.621
C9 2.215 0.144 0.558
C10 3.501 0.196 1.352
O11 1.851 1.131 -0.114
H12 -3.541 2.892 -0.760
H13 -2.661 2.195 -2.160
H14 -4.083 1.342 -1.480
H15 -1.079 -0.156 1.312
H16 -1.347 -2.236 -0.685
H17 0.398 -0.971 -1.318
H18 1.158 -1.316 1.651
H19 2.106 -1.961 0.260
H20 4.177 -0.598 1.013
H21 3.960 1.138 1.300
H22 3.258 -0.035 2.428

Relaxed:
Positions:
C1 -3.237 1.961 -1.236
O2 -2.408 1.267 -0.293
C3 -1.930 0.102 -0.734
O4 -2.182 -0.372 -1.816
C5 -1.046 -0.547 0.265
N6 -0.853 -1.996 0.124
C7 0.228 -1.096 -0.263
C8 1.451 -1.125 0.600
C9 2.241 0.166 0.555
C10 3.506 0.200 1.373
O11 1.875 1.113 -0.105
H12 -3.541 2.873 -0.738
H13 -2.673 2.182 -2.137
H14 -4.101 1.353 -1.494
H15 -1.092 -0.164 1.274
H16 -1.353 -2.280 -0.714
H17 0.386 -0.942 -1.323
H18 1.170 -1.334 1.634
H19 2.110 -1.945 0.300
H20 4.194 -0.567 1.019
H21 3.971 1.177 1.295
H22 3.283 -0.025 2.417

**C[Si](C)(C)c1cc(C2CCC2)[nH]n1**

6.219 eV higher:
Positions:
C1 -1.702 -3.025 1.319
Si2 -0.801 -1.665 2.093
C3 -2.180 -0.793 3.236
C4 0.432 -2.196 3.282
C5 0.028 -0.448 0.744
C6 -0.442 -0.451 -0.429
C7 0.303 0.785 -0.994
C8 0.458 1.233 -2.252
C9 1.916 1.472 -2.915
C10 1.381 2.704 -3.600
C11 0.177 2.741 -2.608
N12 0.956 1.250 0.092
N13 0.686 0.507 1.226
H14 -2.386 -2.884 0.497
H15 -0.864 -3.639 0.746
H16 -1.949 -3.835 1.925
H17 -1.888 0.139 3.586
H18 -2.936 -0.274 2.513
H19 -2.701 -1.369 3.761
H20 0.223 -2.774 3.963
H21 1.077 -1.261 3.728
H22 1.226 -2.602 2.798
H23 -1.018 -1.011 -1.177
H24 0.012 0.692 -2.969
H25 2.324 0.530 -3.631
H26 2.741 1.841 -2.188
H27 2.082 3.501 -3.865
H28 0.940 2.297 -4.623
H29 0.668 3.166 -1.682
H30 -0.810 2.974 -2.914
H31 1.718 1.936 0.048

Relaxed:
Positions:
C1 -1.570 -3.079 1.293
Si2 -0.845 -1.594 2.166
C3 -2.181 -0.707 3.121
C4 0.530 -2.104 3.317
C5 -0.146 -0.452 0.865
C6 -0.412 -0.375 -0.526
C7 0.350 0.670 -1.005
C8 0.510 1.238 -2.364
C9 1.924 1.407 -2.980
C10 1.419 2.696 -3.661
C11 0.295 2.755 -2.604
N12 1.010 1.154 0.076
N13 0.734 0.496 1.216
H14 -2.361 -2.784 0.603
H15 -0.808 -3.613 0.725
H16 -2.003 -3.777 2.012
H17 -1.775 0.176 3.616
H18 -2.986 -0.382 2.463
H19 -2.611 -1.356 3.887
H20 0.156 -2.737 4.124
H21 0.996 -1.223 3.758
H22 1.303 -2.656 2.780
H23 -1.068 -1.001 -1.107
H24 -0.117 0.670 -3.051
H25 2.303 0.598 -3.600
H26 2.658 1.634 -2.206
H27 2.102 3.538 -3.728
H28 1.016 2.483 -4.651
H29 0.608 3.332 -1.733
H30 -0.696 3.082 -2.909
H31 1.669 1.911 0.101